Conformers of C[C@@]1(CCCc2cnccn2)CO[C@@H]2CC[C@H](/C=N\O)C[C@H]2C1 (computed, isolated molecules, atoms numbered as in the SMILES, hydrogens last, from a machine-learned potential, ±0.1 kcal/mol)

| conformer | shape | ΔE (kcal/mol) |
| --- | --- | --- |
| 1 | C1-C2-C3-C4 -72°; C2-C3-C4-C5 -172°; C3-C4-C5-C6 63°; C4-C5-C6-C7 -119°; C16-C17-C18-N19 157° | 0.00 |
| 2 | C1-C2-C3-C4 -72°; C2-C3-C4-C5 176°; C3-C4-C5-C6 177°; C4-C5-C6-C7 107°; C16-C17-C18-N19 157° | 1.11 |
| 3 | C1-C2-C3-C4 -179°; C2-C3-C4-C5 -173°; C3-C4-C5-C6 -177°; C4-C5-C6-C7 -108°; C16-C17-C18-N19 153° | 3.59 |
| 4 | C1-C2-C3-C4 -71°; C2-C3-C4-C5 80°; C3-C4-C5-C6 62°; C4-C5-C6-C7 83°; C16-C17-C18-N19 157° | 3.95 |
| 5 | C1-C2-C3-C4 55°; C2-C3-C4-C5 177°; C3-C4-C5-C6 179°; C4-C5-C6-C7 -176°; C16-C17-C18-N19 -62° | 4.37 |